Calculated positions (Å), relaxed molecules. Atoms in the order of the SMILES, hydrogens last

**COCc1ccnc(N)n1**

19
COCc1ccnc(N)n1
C -0.563 3.209 -1.250
O -0.770 2.028 -0.510
C 0.264 1.103 -0.727
C 0.026 -0.139 0.077
C -1.074 -0.296 0.909
C -1.160 -1.508 1.579
N -0.255 -2.475 1.463
C 0.770 -2.205 0.642
N 1.743 -3.157 0.549
N 0.953 -1.087 -0.068
H -1.400 3.868 -1.046
H -0.521 2.998 -2.323
H 0.368 3.702 -0.953
H 0.328 0.827 -1.786
H 1.236 1.523 -0.441
H -1.814 0.479 1.013
H -1.992 -1.717 2.239
H 1.494 -4.075 0.864
H 2.367 -3.080 -0.232

Angles: C1–O2–C3 111°, O2–C3–C4 110°, C3–C4–C5 123°, C3–C4–N10 115°, C5–C4–N10 122°, C4–C5–C6 116°, C5–C6–N7 123°, C6–N7–C8 115°, N7–C8–N9 117°, N7–C8–N10 127°, N9–C8–N10 117°, C4–N10–C8 116°

**N#Cc1ccc([C@@H]2CC[C@@H](C3CC3)C2)cc1**

33
N#Cc1ccc([C@@H]2CC[C@@H](C3CC3)C2)cc1
N -0.172 -6.210 -2.821
C 0.011 -5.118 -2.477
C 0.236 -3.769 -2.048
C -0.369 -3.298 -0.879
C -0.145 -1.996 -0.467
C 0.679 -1.136 -1.202
C 0.934 0.268 -0.729
C 1.759 0.317 0.581
C 1.249 1.558 1.305
C -0.258 1.496 1.061
C -1.006 2.754 1.393
C -2.475 2.685 1.697
C -1.488 2.982 2.795
C -0.351 1.086 -0.417
C 1.271 -1.621 -2.366
C 1.057 -2.925 -2.793
H -1.006 -3.956 -0.306
H -0.617 -1.640 0.439
H 1.496 0.781 -1.510
H 2.831 0.321 0.389
H 1.537 -0.568 1.182
H 1.653 2.463 0.841
H 1.509 1.580 2.363
H -0.665 0.686 1.679
H -0.671 3.633 0.852
H -2.935 1.708 1.690
H -3.109 3.488 1.357
H -1.461 3.984 3.193
H -1.293 2.202 3.517
H -0.374 1.983 -1.037
H -1.260 0.526 -0.635
H 1.908 -0.969 -2.948
H 1.522 -3.292 -3.697

Angles: N1–C2–C3 180°, C2–C3–C4 120°, C2–C3–C16 120°, C4–C3–C16 120°, C3–C4–C5 120°, C4–C5–C6 121°, C5–C6–C7 121°, C5–C6–C15 118°, C7–C6–C15 121°, C6–C7–C8 113°, C6–C7–C14 114°, C8–C7–C14 105°, C7–C8–C9 104°, C8–C9–C10 103°, C9–C10–C11 115°, C9–C10–C14 103°, C11–C10–C14 114°, C10–C11–C12 120°, C10–C11–C13 120°, C12–C11–C13 60°, C11–C12–C13 60°, C11–C13–C12 60°, C7–C14–C10 106°, C6–C15–C16 121°, C3–C16–C15 120°

**CCCC[C@@H](Br)[S@@](C)=O**

22
CCCC[C@@H](Br)[S@@](C)=O
C 1.327 -1.017 -3.117
C 1.306 -0.644 -1.642
C -0.077 -0.214 -1.174
C -0.089 0.179 0.297
C -1.456 0.603 0.781
Br -2.677 -0.891 1.007
S -1.453 1.580 2.327
C -0.556 0.427 3.373
O -0.525 2.703 2.056
H 1.026 -0.171 -3.735
H 2.321 -1.325 -3.434
H 0.640 -1.838 -3.319
H 2.017 0.164 -1.453
H 1.638 -1.495 -1.041
H -0.788 -1.026 -1.344
H -0.416 0.635 -1.775
H 0.579 1.031 0.459
H 0.274 -0.650 0.906
H -1.942 1.271 0.070
H 0.457 0.325 2.989
H -1.074 -0.528 3.409
H -0.533 0.881 4.360

Angles: C1–C2–C3 112°, C2–C3–C4 112°, C3–C4–C5 113°, C4–C5–Br6 113°, C4–C5–S7 115°, Br6–C5–S7 108°, C5–S7–C8 99°, C5–S7–O9 105°, C8–S7–O9 106°